Isomers, computed (isolated molecules, 298.15 K)

C19H32N2O2 (±0.3 kcal/mol):

{"isomer": "OC[C@H]1CN[C@](C#CC2CCCCC2)(O[C@@H]2CCCCCN2)C1", "delta_h_relative_to_the_lowest_isomer_listed_kcal_per_mol": 1.9}
{"isomer": "OC[C@H]1CN[C@@](C#CC2CCCCC2)(O[C@H]2CCCCCN2)C1", "delta_h_relative_to_the_lowest_isomer_listed_kcal_per_mol": 0.0}
{"isomer": "OC[C@H]1CN[C@](C#CC2CCCCC2)(O[C@H]2CCCCCN2)C1", "delta_h_relative_to_the_lowest_isomer_listed_kcal_per_mol": 1.6}

C10H10ClNO2 (±0.2 kcal/mol):

{"isomer": "O=N[C@H](C[C@@H]1CO1)c1ccc(Cl)cc1", "delta_h_relative_to_the_lowest_isomer_listed_kcal_per_mol": 0.5}
{"isomer": "O=N[C@H](C[C@H]1CO1)c1ccc(Cl)cc1", "delta_h_relative_to_the_lowest_isomer_listed_kcal_per_mol": 0.0}

C5H11BFNO2 (±0.2 kcal/mol):

{"isomer": "OB(O)[C@H]1CNCC[C@H]1F", "delta_h_relative_to_the_lowest_isomer_listed_kcal_per_mol": 0.0}
{"isomer": "OB(O)[C@H]1CNCC[C@@H]1F", "delta_h_relative_to_the_lowest_isomer_listed_kcal_per_mol": 0.0}

C9H17NO4 (±0.6 kcal/mol):

{"isomer": "COCC[C@H](C)OC(=O)CNC(C)=O", "delta_h_relative_to_the_lowest_isomer_listed_kcal_per_mol": 6.3}
{"isomer": "C[C@H](CN(C)C)OC(=O)CCC(=O)O", "delta_h_relative_to_the_lowest_isomer_listed_kcal_per_mol": 0.0}

C8H7NO5 (±0.6 kcal/mol):

{"isomer": "O=C(OCO)c1cccc([N+](=O)[O-])c1", "delta_h_relative_to_the_lowest_isomer_listed_kcal_per_mol": 6.1}
{"isomer": "CC(=O)Oc1ccc(O)cc1[N+](=O)[O-]", "delta_h_relative_to_the_lowest_isomer_listed_kcal_per_mol": 12.8}
{"isomer": "O=C(O)c1cccc(OC[N+](=O)[O-])c1", "delta_h_relative_to_the_lowest_isomer_listed_kcal_per_mol": 9.3}
{"isomer": "O=C(/C=C(\\O)[N+](=O)[O-])Cc1ccco1", "delta_h_relative_to_the_lowest_isomer_listed_kcal_per_mol": 39.6}
{"isomer": "O=C(O)COc1cccc([N+](=O)[O-])c1", "delta_h_relative_to_the_lowest_isomer_listed_kcal_per_mol": 12.6}
{"isomer": "O=C(O)OCc1ccc([N+](=O)[O-])cc1", "delta_h_relative_to_the_lowest_isomer_listed_kcal_per_mol": 0.0}

C8H14OS (±0.2 kcal/mol):

{"isomer": "C1CS[C@H]2CCCO[C@H]2C1", "delta_h_relative_to_the_lowest_isomer_listed_kcal_per_mol": 6.6}
{"isomer": "C1CO[C@H]2CCCS[C@@H]2C1", "delta_h_relative_to_the_lowest_isomer_listed_kcal_per_mol": 0.0}

C11H11NO4 (±0.7 kcal/mol):

{"isomer": "C=CCC(=O)OCc1ccc([N+](=O)[O-])cc1", "delta_h_relative_to_the_lowest_isomer_listed_kcal_per_mol": 94.7}
{"isomer": "COC(=O)/C=N\\C(=O)COc1ccccc1", "delta_h_relative_to_the_lowest_isomer_listed_kcal_per_mol": 48.2}
{"isomer": "COc1ccc(CC(=O)/N=C/C(=O)O)cc1", "delta_h_relative_to_the_lowest_isomer_listed_kcal_per_mol": 34.8}
{"isomer": "CC(=O)CC(=O)Cc1ccc([N+](=O)[O-])cc1", "delta_h_relative_to_the_lowest_isomer_listed_kcal_per_mol": 86.0}
{"isomer": "CC(=O)CC(=O)OC(=O)Cc1ccncc1", "delta_h_relative_to_the_lowest_isomer_listed_kcal_per_mol": 19.2}
{"isomer": "NC(=O)CC(=O)OC(=O)Cc1ccccc1", "delta_h_relative_to_the_lowest_isomer_listed_kcal_per_mol": 0.0}
{"isomer": "O=C(O)CCC(=O)/N=C/Oc1ccccc1", "delta_h_relative_to_the_lowest_isomer_listed_kcal_per_mol": 19.3}
{"isomer": "O=C(O)CC(=O)O/N=C/Cc1ccccc1", "delta_h_relative_to_the_lowest_isomer_listed_kcal_per_mol": 44.5}

C11H14ClFN4O2 (±0.3 kcal/mol):

{"isomer": "O/N=C\\[C@H]1CN[C@H](O)[C@]1(F)CNc1ccc(Cl)cn1", "delta_h_relative_to_the_lowest_isomer_listed_kcal_per_mol": 3.5}
{"isomer": "O/N=C/[C@H]1CN[C@H](O)[C@@]1(F)CNc1ccc(Cl)cn1", "delta_h_relative_to_the_lowest_isomer_listed_kcal_per_mol": 3.9}
{"isomer": "O/N=C/[C@H]1CN[C@H](O)[C@]1(F)CNc1ccc(Cl)cn1", "delta_h_relative_to_the_lowest_isomer_listed_kcal_per_mol": 0.0}
{"isomer": "O/N=C/[C@H]1CN[C@@H](O)[C@]1(F)CNc1ccc(Cl)cn1", "delta_h_relative_to_the_lowest_isomer_listed_kcal_per_mol": 4.3}